Proton affinities (calculated, isolated molecules, 298.15 K, machine-learned potential, ±2 kJ/mol):

**C=C(C)C=CC([SiH3])C=O**

| ion formed | atom | proton affinity (kJ/mol) |
| --- | --- | --- |
| C=C(C)C=CC([SiH3])C=[OH+] | O | 841 |

**COC(=O)NC(=S)NN**

| ion formed | atom | proton affinity (kJ/mol) |
| --- | --- | --- |
| COC(=O)NC(=[SH+])NN | S | 897 |
| COC(=O)NC(=S)N[NH3+] | N | 872 |
| COC(=[OH+])NC(=S)NN | O | 855 |

**CCc1cscc1C(=O)OC**

| ion formed | atom | proton affinity (kJ/mol) |
| --- | --- | --- |
| CCc1cscc1C(=[OH+])OC | O | 862 |